Enthalpies of isomers of C10H19FN2S (calculated, isolated molecules, 298.15 K, from a machine-learned potential, ±0.2 kcal/mol)

isomer,ΔH relative to the lowest isomer listed (kcal/mol)
CN1C[C@@H](S)[C@@H]2[C@@H]1CC[C@]2(F)N(C)C,12.5
CN1C[C@@H](S)[C@@H]2[C@H]1CC[C@@]2(F)N(C)C,3.2
CN1C[C@@H](S)[C@@H]2[C@H]1CC[C@]2(F)N(C)C,0.0
CN1C[C@@H](S)[C@@H]2[C@@H]1CC[C@@]2(F)N(C)C,10.7